Distorted molecules, calculated positions (Å) and forces (eV/Å, ±0.009). Atoms in the order of the SMILES, hydrogens last

CC(=O)CCCN=O

Energy above the relaxed shape: 1.703 eV

atom x y z Fx Fy Fz
C1 -1.529 1.918 0.031 -4.824 2.573 1.443
C2 -0.368 1.244 0.404 5.307 -2.304 0.021
O3 0.760 1.782 0.405 -2.180 -0.822 0.326
C4 -0.460 -0.311 0.650 1.210 4.156 6.030
C5 0.827 -1.000 0.757 2.999 -0.731 -1.056
C6 1.484 -1.088 -0.771 3.039 -2.400 6.260
N7 0.763 -2.046 -1.465 1.505 -1.713 1.832
O8 0.124 -1.508 -2.273 -3.727 1.236 -4.316
H9 -2.423 1.789 0.757 1.491 -0.286 -0.851
H10 -1.447 3.000 -0.009 0.551 0.018 -0.148
H11 -1.939 1.596 -0.891 -0.133 -0.595 -1.074
H12 -0.961 -0.348 1.722 0.559 -0.075 -1.980
H13 -1.055 -0.753 0.015 -3.456 -2.128 -3.368
H14 0.700 -2.055 1.119 0.210 1.057 -0.191
H15 1.611 -0.431 1.382 -1.399 -0.958 -0.890
H16 1.547 -0.122 -1.088 -0.144 2.377 -1.661
H17 2.510 -1.529 -0.562 -1.008 0.595 -0.381

COCC(OC)(OC)C(F)F

Energy above the relaxed shape: 1.518 eV

atom x y z Fx Fy Fz
C1 -0.508 -1.907 -2.413 2.629 0.350 -3.645
O2 0.072 -1.456 -1.229 0.285 -1.624 -1.243
C3 -0.631 -0.394 -0.851 -3.622 3.016 1.504
C4 -0.159 0.087 0.469 2.124 1.835 2.867
O5 -0.650 1.407 0.672 0.536 -0.004 -0.423
C6 -0.272 2.106 1.921 -2.792 0.299 -1.852
O7 1.291 -0.004 0.589 -0.259 1.535 -0.888
C8 2.023 0.728 -0.477 -1.905 0.248 0.410
C9 -0.548 -0.688 1.714 -3.729 -3.965 -4.252
F10 -1.930 -0.661 1.944 1.221 0.638 -0.275
F11 -0.313 -2.031 1.445 0.068 0.520 0.208
H12 -1.529 -2.178 -2.328 -1.032 -0.085 0.266
H13 -0.367 -1.083 -3.298 -0.612 -1.591 2.037
H14 0.080 -2.780 -2.812 -0.596 0.730 0.719
H15 -1.788 -0.555 -0.674 1.896 -0.113 -0.676
H16 -0.574 0.528 -1.502 0.097 -0.998 0.054
H17 -0.528 3.185 1.626 0.720 -1.543 0.843
H18 0.762 1.919 2.096 0.620 0.086 0.559
H19 -1.014 1.750 2.689 1.176 0.492 -0.317
H20 3.048 0.825 -0.155 0.183 -0.395 0.015
H21 1.864 0.122 -1.377 0.573 0.389 0.035
H22 1.631 1.785 -0.643 0.186 -1.379 0.350
H23 -0.093 -0.535 2.575 2.234 1.560 3.704

C#CCO[SiH3]

Energy above the relaxed shape: 0.326 eV

atom x y z Fx Fy Fz
C1 1.189 -1.785 1.125 -3.795 1.820 -3.132
C2 0.272 -1.372 0.356 5.303 -2.285 4.167
C3 -0.657 -0.847 -0.574 -2.331 -0.794 0.097
O4 -0.327 0.357 -1.115 0.700 2.189 -0.510
Si5 -0.057 1.724 -0.208 0.453 -0.052 -0.152
H6 1.948 -2.068 1.808 0.063 -0.131 0.102
H7 -0.792 -1.553 -1.386 -0.120 -0.178 -0.144
H8 -1.626 -0.763 -0.034 0.192 -0.152 -0.355
H9 -0.099 2.891 -1.151 -0.079 -0.493 0.334
H10 1.316 1.669 0.425 -0.677 0.056 -0.178
H11 -1.124 1.814 0.838 0.291 0.019 -0.229

C=CO[C@@H](/C=C/NC(C)=O)CC(=O)O

Energy above the relaxed shape: 1.727 eV

atom x y z Fx Fy Fz
C1 2.496 1.320 0.796 6.054 -0.350 2.831
C2 2.082 0.483 1.704 -2.924 -1.104 1.413
O3 0.701 0.178 1.868 3.383 -1.366 1.412
C4 -0.229 0.776 1.050 -0.092 -1.983 0.141
C5 -0.255 0.153 -0.300 -4.416 4.893 -1.729
C6 0.331 -0.919 -0.687 2.070 -1.099 0.332
N7 0.432 -1.458 -1.932 -1.942 -0.154 -2.945
C8 -0.411 -1.129 -3.009 -0.446 2.095 -1.570
C9 -0.239 -1.934 -4.292 -3.057 -0.703 1.188
O10 -1.196 -0.157 -3.113 1.574 -1.948 1.547
C11 -1.492 0.574 1.839 -1.354 -1.278 -2.160
C12 -1.475 1.309 3.098 -0.668 0.212 2.023
O13 -0.920 2.352 3.320 0.110 -0.120 -0.178
O14 -2.269 0.699 4.041 0.698 1.216 1.234
H15 2.052 1.810 0.064 -2.431 1.847 -2.917
H16 3.608 1.601 0.964 -1.866 -0.593 -0.674
H17 2.694 -0.025 2.484 -0.692 0.621 -0.854
H18 -0.048 1.790 1.045 0.508 2.470 -0.598
H19 -0.940 0.766 -1.053 1.487 -1.546 1.539
H20 1.046 -1.288 -0.017 0.748 -1.082 0.942
H21 0.990 -2.277 -2.107 -0.038 0.125 0.401
H22 0.634 -2.473 -4.336 2.075 -1.287 -0.150
H23 -1.113 -2.667 -4.317 1.136 0.741 0.061
H24 -0.374 -1.332 -5.166 0.102 0.615 -0.157
H25 -1.645 -0.541 1.927 -0.147 1.355 0.238
H26 -2.320 1.024 1.234 0.312 -0.585 0.488
H27 -2.178 1.247 4.891 -0.185 -0.988 -1.860